# Effects of one substituent, calculated (isolated molecules, 298.15 K, machine-learned potential, ±0.02 eV)

## Bond dissociation enthalpy

substituent: molecule; product; bond dissociation enthalpy (eV)
hydroxy: Oc1cc2ccc(Cl)cc2o1; Oc1[c]c2ccc(Cl)cc2o1 + [H]; 5.292
formyl: O=Cc1cc2ccc(Cl)cc2o1; O=Cc1[c]c2ccc(Cl)cc2o1 + [H]; 5.249
methoxycarbonyl: COC(=O)c1cc2ccc(Cl)cc2o1; COC(=O)c1[c]c2ccc(Cl)cc2o1 + [H]; 5.256
acetoxy: CC(=O)Oc1cc2ccc(Cl)cc2o1; CC(=O)Oc1[c]c2ccc(Cl)cc2o1 + [H]; 5.256
ethynyl: C#Cc1cc2ccc(Cl)cc2o1; C#Cc1[c]c2ccc(Cl)cc2o1 + [H]; 5.241
amino: Nc1cc2ccc(Cl)cc2o1; Nc1[c]c2ccc(Cl)cc2o1 + [H]; 5.250
fluoro: Fc1cc2ccc(Cl)cc2o1; Fc1[c]c2ccc(Cl)cc2o1 + [H]; 5.303
vinyl: C=Cc1cc2ccc(Cl)cc2o1; C=Cc1[c]c2ccc(Cl)cc2o1 + [H]; 5.221
methoxy: COc1cc2ccc(Cl)cc2o1; COc1[c]c2ccc(Cl)cc2o1 + [H]; 5.254
trifluoromethyl: FC(F)(F)c1cc2ccc(Cl)cc2o1; FC(F)(F)c1[c]c2ccc(Cl)cc2o1 + [H]; 5.268
cyclopropyl: Clc1ccc2cc(C3CC3)oc2c1; Clc1ccc2[c]c(C3CC3)oc2c1 + [H]; 5.210
isopropyl: CC(C)c1cc2ccc(Cl)cc2o1; CC(C)c1[c]c2ccc(Cl)cc2o1 + [H]; 5.213
mercapto: Sc1cc2ccc(Cl)cc2o1; Sc1[c]c2ccc(Cl)cc2o1 + [H]; 5.285
methylsulfonyl: CS(=O)(=O)c1cc2ccc(Cl)cc2o1; CS(=O)(=O)c1[c]c2ccc(Cl)cc2o1 + [H]; 5.292
benzyl: Clc1ccc2cc(Cc3ccccc3)oc2c1; Clc1ccc2[c]c(Cc3ccccc3)oc2c1 + [H]; 5.238
phenyl: Clc1ccc2cc(-c3ccccc3)oc2c1; Clc1ccc2[c]c(-c3ccccc3)oc2c1 + [H]; 5.202
acetyl: CC(=O)c1cc2ccc(Cl)cc2o1; CC(=O)c1[c]c2ccc(Cl)cc2o1 + [H]; 5.263
ethyl: CCc1cc2ccc(Cl)cc2o1; CCc1[c]c2ccc(Cl)cc2o1 + [H]; 5.214
methyl: Cc1cc2ccc(Cl)cc2o1; Cc1[c]c2ccc(Cl)cc2o1 + [H]; 5.215
hydroxymethyl: OCc1cc2ccc(Cl)cc2o1; OCc1[c]c2ccc(Cl)cc2o1 + [H]; 5.223

## Imine formation with methylamine with CN

substituent: molecule; product; reaction enthalpy (eV)
nitro: Cc1cccc(C(=O)C[N+](=O)[O-])c1; CN=C(C[N+](=O)[O-])c1cccc(C)c1 + O; -0.087
benzyl: Cc1cccc(C(=O)CCc2ccccc2)c1; CN=C(CCc1ccccc1)c1cccc(C)c1 + O; 0.046
phenyl: Cc1cccc(C(=O)Cc2ccccc2)c1; CN=C(Cc1ccccc1)c1cccc(C)c1 + O; -0.010
dimethylamino: Cc1cccc(C(=O)CN(C)C)c1; CN=C(CN(C)C)c1cccc(C)c1 + O; 0.012
mercapto: Cc1cccc(C(=O)CS)c1; CN=C(CS)c1cccc(C)c1 + O; -0.012
carbamoyl: Cc1cccc(C(=O)CC(N)=O)c1; CN=C(CC(N)=O)c1cccc(C)c1 + O; 0.034
vinyl: C=CCC(=O)c1cccc(C)c1; C=CCC(=NC)c1cccc(C)c1 + O; -0.021
methylthio: CSCC(=O)c1cccc(C)c1; CN=C(CSC)c1cccc(C)c1 + O; 0.043
trifluoromethyl: Cc1cccc(C(=O)CC(F)(F)F)c1; CN=C(CC(F)(F)F)c1cccc(C)c1 + O; -0.046
cyclopropyl: Cc1cccc(C(=O)CC2CC2)c1; CN=C(CC1CC1)c1cccc(C)c1 + O; 0.025
aminomethyl: Cc1cccc(C(=O)CCN)c1; CN=C(CCN)c1cccc(C)c1 + O; 0.083
carboxy: Cc1cccc(C(=O)CC(=O)O)c1; CN=C(CC(=O)O)c1cccc(C)c1 + O; -0.080
acetamido: CC(=O)NCC(=O)c1cccc(C)c1; CN=C(CNC(C)=O)c1cccc(C)c1 + O; 0.011
isopropyl: Cc1cccc(C(=O)CC(C)C)c1; CN=C(CC(C)C)c1cccc(C)c1 + O; 0.025
methoxy: COCC(=O)c1cccc(C)c1; CN=C(COC)c1cccc(C)c1 + O; 0.025
cyano: Cc1cccc(C(=O)CC#N)c1; CN=C(CC#N)c1cccc(C)c1 + O; -0.024
hydroxy: Cc1cccc(C(=O)CO)c1; CN=C(CO)c1cccc(C)c1 + O; -0.011
bromo: Cc1cccc(C(=O)CBr)c1; CN=C(CBr)c1cccc(C)c1 + O; -0.055
methyl: CCC(=O)c1cccc(C)c1; CCC(=NC)c1cccc(C)c1 + O; 0.065
fluoro: Cc1cccc(C(=O)CF)c1; CN=C(CF)c1cccc(C)c1 + O; -0.038

## Proton affinity

substituent: molecule; product; proton affinity (eV)
methoxy: COCOC(=O)C(O)C#N; COCOC(=[OH+])C(O)C#N; 8.278
cyclopropyl: N#CC(O)C(=O)OCC1CC1; N#CC(O)C(=[OH+])OCC1CC1; 8.277
nitro: N#CC(O)C(=O)OC[N+](=O)[O-]; N#CC(O)C(=[OH+])OC[N+](=O)[O-]; 7.607
phenyl: N#CC(O)C(=O)OCc1ccccc1; N#CC(O)C(=[OH+])OCc1ccccc1; 8.328
ethynyl: C#CCOC(=O)C(O)C#N; C#CCOC(=[OH+])C(O)C#N; 8.076
chloro: N#CC(O)C(=O)OCCl; N#CC(O)C(=[OH+])OCCl; 7.848
methyl: CCOC(=O)C(O)C#N; CCOC(=[OH+])C(O)C#N; 8.193
trifluoromethyl: N#CC(O)C(=O)OCC(F)(F)F; N#CC(O)C(=[OH+])OCC(F)(F)F; 7.760
methylsulfonyl: CS(=O)(=O)COC(=O)C(O)C#N; CS(=O)(=O)COC(=[OH+])C(O)C#N; 7.941
acetyl: CC(=O)COC(=O)C(O)C#N; CC(=O)COC(=[OH+])C(O)C#N; 8.231
hydroxy: N#CC(O)C(=O)OCO; N#CC(O)C(=[OH+])OCO; 8.060
vinyl: C=CCOC(=O)C(O)C#N; C=CCOC(=[OH+])C(O)C#N; 8.230
methylthio: CSCOC(=O)C(O)C#N; CSCOC(=[OH+])C(O)C#N; 8.219
hydroxymethyl: N#CC(O)C(=O)OCCO; N#CC(O)C(=[OH+])OCCO; 8.335
bromo: N#CC(O)C(=O)OCBr; N#CC(O)C(=[OH+])OCBr; 7.865
isopropyl: CC(C)COC(=O)C(O)C#N; CC(C)COC(=[OH+])C(O)C#N; 8.257
carboxy: N#CC(O)C(=O)OCC(=O)O; N#CC(O)C(=[OH+])OCC(=O)O; 8.069
formyl: N#CC(O)C(=O)OCC=O; N#CC(O)C(=[OH+])OCC=O; 8.071
mercapto: N#CC(O)C(=O)OCS; N#CC(O)C(=[OH+])OCS; 8.068
ethyl: CCCOC(=O)C(O)C#N; CCCOC(=[OH+])C(O)C#N; 8.225